**Vibrations of FC1CCN(c2ccccc2)CC1, C11H14FN, calculated (gas phase, harmonic)**

Harmonic vibrations (cm^-1): 57, 64, 122, 162, 223, 261, 306, 362, 401, 402, 417, 439, 506, 536, 604, 625, 702, 708, 752, 776, 813, 841, 852, 906, 927, 944, 976, 980, 997, 1014, 1021, 1049, 1058, 1070, 1106, 1116, 1144, 1168, 1173, 1205, 1222, 1246, 1266, 1287, 1326, 1362, 1369, 1373, 1380, 1387, 1406, 1410, 1431, 1466, 1479, 1488, 1503, 1516, 1536, 1629, 1652, 2965, 2972, 3050, 3051, 3078, 3097, 3105, 3107, 3127, 3179, 3186, 3197, 3208, 3218
Zero-point energy: 610 kJ/mol
Entropy at 298.15 K (vibrations below 60 cm^-1 counted as 60): 427.6 J/(mol K)
Rotational constants (GHz): 2.197, 0.426, 0.389